Tautomeric equilibria, computed (gas phase, 298.15 K, from a machine-learned potential, ±1.9 kJ/mol):

| tautomer A | tautomer B | ΔH (A to B) (kJ/mol) | ΔG (A to B) (kJ/mol) | B at equilibrium (%) |
| --- | --- | --- | --- | --- |
| O=[N+]([O-])c1ccnc(O)n1 | O=c1nc([N+](=O)[O-])cc[nH]1 | 13 | 11 | 1 |
| O=[N+]([O-])c1ccnc(O)n1 | O=c1nccc([N+](=O)[O-])[nH]1 | 18 | 17 | <1 |
| CC(=O)On1ccc(=O)cc1 | C=C(O)On1ccc(=O)cc1 | 101 | 103 | <1 |